**Reaction energies, calculated (gas phase, 298.15 K, ±0.4 kcal/mol)**

reaction: type; ΔH (kcal/mol)
BrC1CN1 + chlorine, ClCl = ClC1(Br)CN1 + hydrogen chloride, Cl: chlorination of a saturated carbon; -25.9
BrC1CN1 + hydrogen chloride, Cl = ClC1CN1 + hydrogen bromide, Br: exchange of bromine for chlorine; 1.3
BrC1CN1 + ammonia, N = NC1CN1 + hydrogen bromide, Br: exchange of bromine for amino; 0.0
BrC1CN1 + chlorine, ClCl = ClC1NC1Br + hydrogen chloride, Cl: chlorination of a saturated carbon; -28.6